Computed reaction energies (isolated molecules, 298.15 K, ±0.7 kcal/mol):

reaction: type | ΔH (kcal/mol)
CC(C)C(N)C(=O)NCO + chlorine, ClCl → CC(C)C(N)C(=O)NC(O)Cl + hydrogen chloride, Cl: chlorination of a saturated carbon | -30.1
COC(=O)c1ccc(NC(C)=O)s1 + chlorine, ClCl → CC(=O)Nc1ccc(C(=O)OCCl)s1 + hydrogen chloride, Cl: chlorination of a saturated carbon | -28.4
COc1ncnc(O)n1 + chlorine, ClCl → Oc1ncnc(OCCl)n1 + hydrogen chloride, Cl: chlorination of a saturated carbon | -28.0
N#CCCOC(=O)C=CBr + water, O → N#CCCOC(=O)CC(O)Br: addition of water to the C=C bond | -16.0